Calculated isomers (gas phase, 298.15 K):

C14H22FN3O (±1.2 kJ/mol)

isomer,relative enthalpy (kJ/mol)
C=C[C@@]1(F)CC[C@@]2(C#N)[C@H](O)CCN[C@H]2[C@@H]1N(C)C,42.8
C=C[C@@]1(F)CC[C@@]2(C#N)[C@@H](O)CCN[C@H]2[C@@H]1N(C)C,17.1
C=C[C@@]1(F)CC[C@@]2(C#N)[C@H](O)CCN[C@@H]2[C@H]1N(C)C,0.0
C=C[C@@]1(F)CC[C@@]2(C#N)[C@@H](O)CCN[C@H]2[C@H]1N(C)C,3.0

C11H11F (±0.9 kJ/mol)

isomer,relative enthalpy (kJ/mol)
C=CC/C=C/c1ccc(F)cc1,0.0
C=CC/C=C\c1ccc(F)cc1,4.6

C5H7ClS (±0.7 kJ/mol)

isomer,relative enthalpy (kJ/mol)
C=C(/C=C/S)CCl,0.0
C=C(/C=C\S)CCl,8.3

C15H19N3O6 (±4 kJ/mol)

isomer,relative enthalpy (kJ/mol)
C=C(O)[C@@]12NOC[C@H]1CCCOC[C@@H]2OC(=O)c1cncnc1O,64.8
COC(=O)c1cnncc1OCc1cccn1CC(O)(O)CCO,0.0

C6H8BrNO (±1.7 kJ/mol)

isomer,relative enthalpy (kJ/mol)
CC(=O)NC=C=CCBr,30.3
O=C1N[C@@H](Br)[C@@H]1C1CC1,20.7
C#C[C@@H]1CN(Br)CCO1,228.6
NC(=O)/C(=C/Br)C1CC1,0.0
C#CCC(=O)N(C)CBr,69.3

C10H22N4 (±1 kJ/mol)

isomer,relative enthalpy (kJ/mol)
CN[C@@]12CCCC[C@@H]1[C@H](N)NNCC2,15.9
CN[C@@]12CCCC[C@@H]1[C@@H](N)NNCC2,7.8
CN[C@@]12CCCC[C@H]1[C@@H](N)NNCC2,3.3
CN[C@@]12CCCC[C@H]1[C@H](N)NNCC2,0.0